# Computed enthalpies of isomers (gas phase, 298.15 K)

## C9H14O3 (±0.2 kcal/mol)

| isomer | enthalpy above the lowest of these (kcal/mol) |
| --- | --- |
| CC[C@H]1CC[C@@H](OC(C)=O)C1=O | 0.9 |
| CC[C@H]1CC[C@H](OC(C)=O)C1=O | 0.0 |

## C4H12N2O2 (±0.4 kcal/mol)

| isomer | enthalpy above the lowest of these (kcal/mol) |
| --- | --- |
| NCCOCOCN | 19.8 |
| COC(O)(CN)CN | 6.2 |
| NC[C@H](O)[C@@H](O)CN | 0.0 |

## C6H9FN2O3S (±0.6 kcal/mol)

| isomer | enthalpy above the lowest of these (kcal/mol) |
| --- | --- |
| CC(=O)N[C@]1([N+](=O)[O-])CCS[C@@H]1F | 22.7 |
| OCC[C@H](F)Oc1nnc(CO)s1 | 0.0 |

## C12H21ClS (±0.2 kcal/mol)

| isomer | enthalpy above the lowest of these (kcal/mol) |
| --- | --- |
| CC(C)[C@H]1CCC[C@@H]2SCCC[C@]21Cl | 3.1 |
| CC(C)[C@H]1CCC[C@@H]2SCCC[C@@]21Cl | 2.5 |
| CC(C)[C@H]1CCC[C@H]2SCCC[C@]21Cl | 0.4 |
| CC(C)[C@H]1CCC[C@H]2SCCC[C@@]21Cl | 0.0 |

## C13H19N3O3S (±0.3 kcal/mol)

| isomer | enthalpy above the lowest of these (kcal/mol) |
| --- | --- |
| O=C(N[C@H]1O[C@H]2CSCC[C@H]2C[C@H]1NO)c1ccc[nH]1 | 6.7 |
| O=C(N[C@H]1O[C@@H]2CSCC[C@H]2C[C@@H]1NO)c1ccc[nH]1 | 5.5 |
| O=C(N[C@H]1O[C@H]2CSCC[C@H]2C[C@@H]1NO)c1ccc[nH]1 | 4.3 |
| O=C(N[C@H]1O[C@@H]2CSCC[C@H]2C[C@H]1NO)c1ccc[nH]1 | 0.0 |

## C8H9NO3 (±0.2 kcal/mol)

| isomer | enthalpy above the lowest of these (kcal/mol) |
| --- | --- |
| C=CO[C@H](/C=C\C#N)C(=O)OC | 0.7 |
| C=CO[C@H](/C=C/C#N)C(=O)OC | 0.0 |